**Isomers (calculated, isolated molecules, 298.15 K)**

C16H16N4O4 (±1.4 kJ/mol):

{"isomer": "CNc1ccccc1C/C(=N/OC(=O)Nc1ccccc1)[N+](=O)[O-]", "relative_enthalpy_kj_per_mol": 8.6}
{"isomer": "CNc1ccccc1C/C(=N\\OC(=O)Nc1ccccc1)[N+](=O)[O-]", "relative_enthalpy_kj_per_mol": 0.0}

C7H10O2 (±0.8 kJ/mol):

{"isomer": "C=C/C=C(/O)CC(C)=O", "relative_enthalpy_kj_per_mol": 6.3}
{"isomer": "C=C/C=C(\\O)CC(C)=O", "relative_enthalpy_kj_per_mol": 0.0}

C7H9FO2 (±0.8 kJ/mol):

{"isomer": "C=C(C)C(=O)/C=C\\[C@H](O)F", "relative_enthalpy_kj_per_mol": 1.4}
{"isomer": "C=C(C)C(=O)/C=C/[C@H](O)F", "relative_enthalpy_kj_per_mol": 0.0}

C10H10OS (±2 kJ/mol):

{"isomer": "C[S@](=O)[C@@H]1C=C1c1ccccc1", "relative_enthalpy_kj_per_mol": 213.9}
{"isomer": "CC(=O)CC1=C[C@H]1c1cccs1", "relative_enthalpy_kj_per_mol": 178.2}
{"isomer": "SC=C=CCOc1ccccc1", "relative_enthalpy_kj_per_mol": 138.1}
{"isomer": "S/C=C/C=C/C=C/c1ccco1", "relative_enthalpy_kj_per_mol": 109.8}
{"isomer": "C=CC(=S)COc1ccccc1", "relative_enthalpy_kj_per_mol": 78.2}
{"isomer": "Cc1ccc(CC(=S)C=O)cc1", "relative_enthalpy_kj_per_mol": 0.0}

C5H5F3O4S (±2 kJ/mol):

{"isomer": "CS(=O)(=O)C(=O)CC(=O)C(F)(F)F", "relative_enthalpy_kj_per_mol": 117.5}
{"isomer": "O=C(O)CC(=S)OCOC(F)(F)F", "relative_enthalpy_kj_per_mol": 3.6}
{"isomer": "O=C(CS)OC(=O)COC(F)(F)F", "relative_enthalpy_kj_per_mol": 0.0}

C10H11NO2 (±1 kJ/mol):

{"isomer": "O/C(=C/[C@H]1CO1)Cc1ccncc1", "relative_enthalpy_kj_per_mol": 20.9}
{"isomer": "O/C(=C\\[C@H]1CO1)Cc1ccncc1", "relative_enthalpy_kj_per_mol": 0.0}

C2H2FNO (±1 kJ/mol):

{"isomer": "[O-][N+]#CCF", "relative_enthalpy_kj_per_mol": 271.0}
{"isomer": "O=C=NCF", "relative_enthalpy_kj_per_mol": 0.0}

C16H20O2 (±1.2 kJ/mol):

{"isomer": "C=C[C@H](C[C@@H](C=C)c1ccc(C)cc1)C(=O)OC", "relative_enthalpy_kj_per_mol": 0.5}
{"isomer": "C=C[C@@H](C[C@@H](C=C)C(=O)OC)c1ccc(C)cc1", "relative_enthalpy_kj_per_mol": 0.0}